Vibrations, calculated (isolated molecules, harmonic)

COc1ccc([C@@H]2C[C@@H]2/C=C\CC(=O)O)cc1, C14H16O3:

Harmonic vibrations (cm^-1): 20, 25, 40, 43, 52, 92, 127, 140, 194, 216, 246, 265, 294, 310, 362, 424, 430, 449, 463, 498, 521, 538, 575, 596, 645, 654, 682, 693, 738, 764, 814, 832, 840, 848, 860, 884, 922, 954, 963, 985, 989, 1000, 1029, 1033, 1068, 1079, 1088, 1127, 1127, 1153, 1170, 1183, 1196, 1199, 1212, 1238, 1256, 1282, 1287, 1309, 1324, 1338, 1352, 1402, 1407, 1446, 1460, 1470, 1480, 1496, 1506, 1518, 1559, 1624, 1664, 1709, 1817, 3020, 3056, 3088, 3104, 3139, 3144, 3155, 3158, 3174, 3177, 3184, 3186, 3204, 3217, 3232, 3774
Zero-point energy: 715 kJ/mol
Entropy at 298.15 K (vibrations below 60 cm^-1 counted as 60): 542.4 J/(mol K)
Rotational constants (GHz): 0.770, 0.243, 0.203

COc1ccc([C@@H]2C[C@@H]2/C=C/CN)cc1, C13H17NO:

Harmonic vibrations (cm^-1): 27, 31, 52, 76, 116, 118, 156, 201, 214, 256, 262, 302, 320, 338, 371, 401, 425, 458, 516, 537, 581, 610, 646, 692, 742, 782, 815, 826, 842, 849, 866, 889, 916, 936, 945, 953, 979, 995, 1017, 1030, 1065, 1074, 1087, 1125, 1130, 1142, 1183, 1183, 1188, 1193, 1202, 1212, 1252, 1278, 1286, 1324, 1326, 1333, 1379, 1390, 1401, 1420, 1444, 1480, 1488, 1495, 1506, 1517, 1558, 1624, 1664, 1667, 1723, 3021, 3029, 3061, 3088, 3129, 3138, 3143, 3150, 3158, 3166, 3178, 3180, 3204, 3217, 3231, 3498, 3581
Zero-point energy: 721 kJ/mol
Entropy at 298.15 K (vibrations below 60 cm^-1 counted as 60): 510.6 J/(mol K)
Rotational constants (GHz): 0.802, 0.354, 0.272

COc1ccc([C@@H]2C[C@@H]2/C=C\CN)cc1, C13H17NO:

Harmonic vibrations (cm^-1): 43, 56, 82, 92, 112, 137, 172, 195, 232, 240, 269, 295, 316, 350, 378, 422, 438, 459, 532, 549, 590, 643, 654, 697, 724, 767, 798, 821, 821, 845, 856, 873, 916, 937, 947, 972, 1000, 1004, 1031, 1040, 1064, 1072, 1086, 1118, 1131, 1134, 1156, 1180, 1183, 1198, 1200, 1214, 1249, 1256, 1292, 1322, 1334, 1339, 1362, 1402, 1417, 1454, 1456, 1480, 1502, 1506, 1509, 1518, 1560, 1625, 1656, 1665, 1703, 3010, 3020, 3051, 3087, 3135, 3137, 3139, 3159, 3159, 3166, 3172, 3193, 3209, 3220, 3229, 3489, 3578
Zero-point energy: 723 kJ/mol
Entropy at 298.15 K (vibrations below 60 cm^-1 counted as 60): 501.2 J/(mol K)
Rotational constants (GHz): 1.055, 0.395, 0.341

COc1ccc([C@@H]2C[C@H]2/C=C/CN)cc1, C13H17NO:

Harmonic vibrations (cm^-1): 14, 40, 45, 73, 99, 118, 146, 191, 217, 239, 264, 266, 304, 329, 386, 407, 424, 455, 467, 524, 565, 614, 646, 701, 741, 788, 821, 826, 846, 857, 877, 916, 923, 946, 963, 979, 980, 997, 1018, 1032, 1061, 1084, 1108, 1116, 1124, 1128, 1160, 1183, 1191, 1206, 1212, 1213, 1248, 1269, 1282, 1319, 1328, 1329, 1333, 1363, 1430, 1439, 1444, 1480, 1498, 1506, 1509, 1518, 1558, 1624, 1654, 1664, 1726, 2971, 3020, 3042, 3087, 3136, 3139, 3140, 3150, 3156, 3161, 3177, 3178, 3204, 3218, 3232, 3504, 3594
Zero-point energy: 720 kJ/mol
Entropy at 298.15 K (vibrations below 60 cm^-1 counted as 60): 515.9 J/(mol K)
Rotational constants (GHz): 1.681, 0.202, 0.186

COc1ccc([C@@H]2C[C@@H]2/C=C/N)cc1, C12H15NO:

Harmonic vibrations (cm^-1): 22, 37, 76, 104, 132, 147, 190, 208, 260, 280, 324, 342, 353, 411, 424, 472, 492, 506, 522, 599, 646, 692, 698, 747, 813, 824, 827, 837, 848, 873, 921, 951, 958, 977, 1003, 1030, 1061, 1072, 1083, 1090, 1125, 1128, 1168, 1183, 1193, 1198, 1213, 1232, 1251, 1283, 1324, 1333, 1336, 1340, 1398, 1436, 1446, 1479, 1496, 1506, 1518, 1557, 1626, 1656, 1666, 1738, 3020, 3087, 3139, 3141, 3144, 3156, 3159, 3168, 3177, 3184, 3204, 3217, 3230, 3550, 3652
Zero-point energy: 645 kJ/mol
Entropy at 298.15 K (vibrations below 60 cm^-1 counted as 60): 484.1 J/(mol K)
Rotational constants (GHz): 1.142, 0.352, 0.305

COc1ccc([C@@H]2C[C@@H]2/C=C\N)cc1, C12H15NO:

Harmonic vibrations (cm^-1): 28, 37, 75, 95, 126, 173, 188, 239, 254, 294, 317, 369, 383, 423, 442, 475, 524, 551, 594, 642, 647, 669, 698, 729, 744, 818, 821, 830, 844, 865, 929, 949, 957, 971, 1007, 1031, 1044, 1058, 1074, 1087, 1131, 1133, 1145, 1183, 1189, 1200, 1206, 1214, 1252, 1289, 1309, 1332, 1339, 1361, 1416, 1451, 1455, 1479, 1498, 1506, 1518, 1560, 1627, 1647, 1666, 1714, 3019, 3086, 3122, 3135, 3155, 3160, 3172, 3179, 3192, 3199, 3207, 3217, 3227, 3560, 3672
Zero-point energy: 647 kJ/mol
Entropy at 298.15 K (vibrations below 60 cm^-1 counted as 60): 479.6 J/(mol K)
Rotational constants (GHz): 1.767, 0.311, 0.285